Computed bonds broken and formed (isolated molecules, 298.15 K, bond dissociation enthalpies in kJ/mol, machine-learned potential, ±2 kJ/mol)

C#CCC=CC=CC + bromine (BrBr) -> CC=CC=CCBr + bromoacetylene (C#CBr): ΔH 17.4 kJ/mol
  broken: C-C in C#CCC=CC=CC 438.3, Br-Br in bromine (BrBr) 192.5
  formed: C-Br in CC=CC=CCBr 214.8, C-Br in bromoacetylene (C#CBr) 398.6